## Isomers, calculated (gas phase, 298.15 K)

### C7H10N2O (±0.009 eV)

| isomer | enthalpy above the lowest of these (eV) |
| --- | --- |
| N#C[C@@H]1CC[C@@H](CN)C1=O | 0.000 |
| N#C[C@@H]1CC[C@H](CN)C1=O | 0.040 |

### C12H23NO (±0.03 eV)

| isomer | enthalpy above the lowest of these (eV) |
| --- | --- |
| CCO[C@@]12CCCC[C@H]1CCNCC2 | 0.000 |
| CC[C@@]12CCCC[C@]1(N(C)C)CCO2 | 0.197 |
| CN(C1CCCC1)[C@@H]1CCCCCO1 | 0.347 |
| C[C@@H]1COC[C@H]2CCCC[C@]21N(C)C | 0.359 |
| C1CC[C@@H]2CCOCCC[C@@H]2CNC1 | 0.731 |